## Vibrations, computed (isolated molecules, harmonic)

### CC(=O)OCC(=O)Cc1ccc(Cl)cc1, C11H11ClO3

Vibrational wavenumbers, cm⁻¹: 16, 26, 44, 65, 76, 91, 120, 132, 234, 266, 302, 312, 345, 349, 393, 415, 450, 489, 524, 596, 605, 642, 679, 703, 734, 809, 817, 839, 844, 867, 928, 964, 984, 1007, 1035, 1038, 1072, 1105, 1121, 1126, 1152, 1202, 1221, 1237, 1275, 1295, 1307, 1323, 1346, 1401, 1413, 1441, 1465, 1470, 1481, 1488, 1533, 1620, 1647, 1788, 1809, 3044, 3068, 3070, 3105, 3125, 3145, 3178, 3184, 3188, 3212, 3216
Zero-point energy: 5.431 eV
Entropy at 298.15 K (vibrations below 60 cm^-1 counted as 60): 516.1 J/(mol K)
Rotational constants (GHz): 1.026, 0.260, 0.226

### CC(=O)OCC(=O)Cc1ccc(N)cc1, C11H13NO3

Vibrational wavenumbers, cm⁻¹: 21, 29, 39, 50, 61, 91, 110, 149, 261, 280, 289, 314, 322, 376, 400, 416, 429, 444, 510, 554, 602, 619, 631, 652, 689, 741, 778, 832, 838, 842, 845, 871, 900, 954, 974, 1005, 1030, 1034, 1073, 1093, 1109, 1143, 1152, 1200, 1222, 1228, 1281, 1300, 1308, 1316, 1340, 1359, 1401, 1414, 1462, 1468, 1473, 1481, 1488, 1559, 1632, 1658, 1676, 1787, 1806, 3045, 3068, 3071, 3114, 3132, 3144, 3166, 3167, 3182, 3184, 3184, 3569, 3672
Zero-point energy: 6.144 eV
Entropy at 298.15 K (vibrations below 60 cm^-1 counted as 60): 518.5 J/(mol K)
Rotational constants (GHz): 1.493, 0.259, 0.250

### CC(C)(C)CC(=O)CC#N, C8H13NO

Vibrational wavenumbers, cm⁻¹: 28, 54, 110, 117, 184, 226, 261, 282, 294, 313, 333, 349, 394, 400, 444, 456, 520, 622, 776, 805, 838, 946, 949, 958, 965, 966, 975, 1057, 1066, 1130, 1178, 1237, 1257, 1294, 1300, 1327, 1394, 1403, 1403, 1429, 1441, 1451, 1486, 1494, 1499, 1512, 1518, 1531, 1784, 2300, 3007, 3024, 3028, 3033, 3044, 3061, 3096, 3099, 3101, 3108, 3132, 3134, 3140
Zero-point energy: 5.335 eV
Entropy at 298.15 K (vibrations below 60 cm^-1 counted as 60): 439.7 J/(mol K)
Rotational constants (GHz): 2.077, 0.803, 0.675

### CC(C)(C)CC(=O)CCF, C8H15FO

Vibrational wavenumbers, cm⁻¹: 32, 53, 96, 118, 178, 229, 255, 271, 290, 304, 319, 366, 392, 406, 423, 470, 561, 640, 748, 789, 877, 920, 940, 954, 957, 966, 999, 1035, 1061, 1072, 1104, 1132, 1205, 1229, 1252, 1274, 1289, 1317, 1342, 1398, 1404, 1410, 1430, 1435, 1450, 1480, 1488, 1491, 1496, 1511, 1513, 1518, 1526, 1768, 3022, 3024, 3032, 3035, 3037, 3077, 3095, 3096, 3102, 3103, 3104, 3108, 3111, 3127, 3140
Zero-point energy: 5.976 eV
Entropy at 298.15 K (vibrations below 60 cm^-1 counted as 60): 442.3 J/(mol K)
Rotational constants (GHz): 2.158, 0.776, 0.726

### CC(C)(C)CC(=O)CN[N+](=O)[O-], C7H14N2O3

Vibrational wavenumbers, cm⁻¹: 31, 49, 54, 101, 122, 176, 220, 240, 255, 286, 302, 312, 315, 365, 394, 417, 423, 535, 610, 616, 678, 751, 777, 791, 867, 912, 939, 954, 956, 967, 988, 1046, 1059, 1073, 1121, 1187, 1207, 1245, 1255, 1274, 1316, 1328, 1362, 1388, 1405, 1410, 1430, 1436, 1481, 1488, 1491, 1492, 1500, 1513, 1518, 1524, 1645, 1769, 3022, 3027, 3034, 3036, 3040, 3096, 3098, 3100, 3105, 3106, 3107, 3112, 3128, 3547
Zero-point energy: 5.946 eV
Entropy at 298.15 K (vibrations below 60 cm^-1 counted as 60): 476.3 J/(mol K)
Rotational constants (GHz): 2.269, 0.391, 0.368

### CC(C)(C)CC(=O)CS, C7H14OS

Vibrational wavenumbers, cm⁻¹: 32, 54, 122, 170, 177, 227, 255, 262, 283, 309, 330, 337, 396, 402, 456, 537, 603, 718, 777, 804, 859, 907, 948, 955, 962, 965, 1001, 1059, 1066, 1116, 1184, 1215, 1249, 1273, 1295, 1324, 1393, 1401, 1402, 1427, 1447, 1466, 1485, 1494, 1499, 1511, 1517, 1531, 1768, 2702, 3002, 3022, 3026, 3031, 3050, 3077, 3093, 3097, 3098, 3105, 3130, 3141, 3150
Zero-point energy: 5.374 eV
Entropy at 298.15 K (vibrations below 60 cm^-1 counted as 60): 435.7 J/(mol K)
Rotational constants (GHz): 2.394, 0.725, 0.670